Heats of reaction (computed, isolated molecules, 298.15 K, ±0.6 kcal/mol)

reaction,ΔH (kcal/mol),Gibbs energy of reaction (kcal/mol)
CC(=O)C(O)C1CO1 + C -> CC(C)=O + OCC1CO1,5.8,3.6
CC(=O)C(O)C1CO1 + CN -> CN=C(C)C(O)C1CO1 + O,-2.3,-1.3